## Computed acidities of C#CCC(C=C)CCC=C (isolated molecules, 298.15 K, ±2 kJ/mol)

ion formed	atom	deprotonation enthalpy (kJ/mol)
[C-]#CCC(C=C)CCC=C	C	1577.2